**Bonds broken and formed, computed (gas phase, 298.15 K, bond dissociation enthalpies in kJ/mol, ±2 kJ/mol)**

CC(=O)OCN=[N+]=[N-] + chloromethane (CCl) → CC(=O)OC(C)N=[N+]=[N-] + hydrogen chloride (Cl)
Broken: C-H in CC(=O)OCN=[N+]=[N-] 391, C-Cl in chloromethane (CCl) 350
Formed: C-C in CC(=O)OC(C)N=[N+]=[N-] 363, H-Cl in hydrogen chloride (Cl) 431
ΔH = 741 - 794 = -53 kJ/mol

CC(C)(C)CN=[N+]=[N-] + chlorine (ClCl) → hydrogen chloride (Cl) + CC(C)(C)C(Cl)N=[N+]=[N-]
Broken: H-C in CC(C)(C)CN=[N+]=[N-] 384, Cl-Cl in chlorine (ClCl) 242
Formed: H-Cl in hydrogen chloride (Cl) 431, C-Cl in CC(C)(C)C(Cl)N=[N+]=[N-] 324
ΔH = 626 - 755 = -129 kJ/mol

CC(C)CN=[N+]=[N-] + chlorine (ClCl) → CC(CCl)CN=[N+]=[N-] + hydrogen chloride (Cl)
Broken: C-H in CC(C)CN=[N+]=[N-] 427, Cl-Cl in chlorine (ClCl) 242
Formed: C-Cl in CC(CCl)CN=[N+]=[N-] 358, H-Cl in hydrogen chloride (Cl) 431
ΔH = 669 - 789 = -120 kJ/mol

CN(C)CN=[N+]=[N-] + hydrogen bromide (Br) → [N-]=[N+]=NCBr + dimethylamine (CNC)
Broken: C-N in CN(C)CN=[N+]=[N-] 310, Br-H in hydrogen bromide (Br) 365
Formed: C-Br in [N-]=[N+]=NCBr 256, N-H in dimethylamine (CNC) 393
ΔH = 675 - 649 = 26 kJ/mol